Molecules in contact, calculated (isolated molecules, best geometry found, against the relaxed molecules far apart, from a machine-learned potential, ±0.1 kcal/mol)

| pair | energy gained on contact (kcal/mol) |
| --- | --- |
| CC(=O)[C@@H]1CS1 with fluorobenzene (Fc1ccccc1) | 4.7 |